Reaction enthalpies from bond strengths, calculated (gas phase, 298.15 K, bond dissociation enthalpies in kcal/mol, ±0.5 kcal/mol)

Cc1ccc(C(N)C[SiH3])cc1 + hydrogen chloride, Cl -> Cc1ccc(C(Cl)C[SiH3])cc1 + ammonia, N
Broken: C-N in Cc1ccc(C(N)C[SiH3])cc1 72.7, Cl-H in hydrogen chloride, Cl 103.0
Formed: C-Cl in Cc1ccc(C(Cl)C[SiH3])cc1 71.0, N-H in ammonia, N 107.2
ΔH = 175.7 - 178.2 = -2.5 kcal/mol

N#CC(N)CBr + hydrogen chloride, Cl -> N#CC(Cl)CBr + ammonia, N
Broken: C-N in N#CC(N)CBr 77.8, Cl-H in hydrogen chloride, Cl 103.0
Formed: C-Cl in N#CC(Cl)CBr 70.1, N-H in ammonia, N 107.2
ΔH = 180.8 - 177.3 = 3.5 kcal/mol

N#CC(N)Cc1ccc(F)cc1 + hydrogen, [H][H] -> N#CC(N)Cc1ccccc1 + hydrogen fluoride, F
Broken: C-F in N#CC(N)Cc1ccc(F)cc1 126.6, H-H in hydrogen, [H][H] 104.1
Formed: C-H in N#CC(N)Cc1ccccc1 112.9, F-H in hydrogen fluoride, F 136.3
ΔH = 230.7 - 249.2 = -18.5 kcal/mol

N#CCC(N)C#N + hydrogen peroxide, OO -> N#CC(N)O + N#CCO
Broken: C-C in N#CCC(N)C#N 65.1, O-O in hydrogen peroxide, OO 50.1
Formed: C-O in N#CC(N)O 80.5, C-O in N#CCO 83.3
ΔH = 115.2 - 163.8 = -48.6 kcal/mol

N#CCC(N)C1CO1 + hydrogen peroxide, OO -> N#CCC(N)(O)C1CO1 + water, O
Broken: C-H in N#CCC(N)C1CO1 89.8, O-O in hydrogen peroxide, OO 50.1
Formed: C-O in N#CCC(N)(O)C1CO1 93.5, H-O in water, O 118.6
ΔH = 139.9 - 212.1 = -72.2 kcal/mol